## Enthalpies of homolysis, calculated (isolated molecules, 298.15 K, machine-learned potential, ±1.9 kJ/mol)

### CCC1CC(F)OC1=O

bond: radicals formed | enthalpy of homolysis (kJ/mol)
C-C: methyl radical ([CH3]) + [CH2]C1CC(F)OC1=O | 379.3
C-C: ethyl radical ([CH2]C) + O=C1[CH]CC(F)O1 | 356.0
C-F: CCC1C[CH]OC1=O + fluorine atom ([F]) | 493.1
C-H: [CH2]CC1CC(F)OC1=O + hydrogen atom ([H]) | 424.9
C-H: C[CH]C1CC(F)OC1=O + hydrogen atom ([H]) | 416.5
C-H: CC[C]1CC(F)OC1=O + hydrogen atom ([H]) | 384.4
C-H: CCC1[CH]C(F)OC1=O + hydrogen atom ([H]) | 422.9
C-H: CCC1C[C](F)OC1=O + hydrogen atom ([H]) | 426.1

### CSC[N+](=O)[O-]

C-S: methyl radical ([CH3]) + O=[N+]([O-])C[S] | 317.9
C-S: C[S] + [CH2][N+](=O)[O-] | 300.1
C-H: [CH2]SC[N+](=O)[O-] + hydrogen atom ([H]) | 401.1
C-H: CS[CH][N+](=O)[O-] + hydrogen atom ([H]) | 371.0
C-N: [CH2]SC + O=[N+][O-] | 217.2